Computed torsional energies (isolated molecules, the rest relaxed at each angle, atoms numbered as in the SMILES, hydrogens last, machine-learned potential, ±0.4 kJ/mol)

C=CC1=CCC[C@@H]1CF:

| C6-C7-C8-F9 angle (degrees) | torsional energy (kJ/mol) |
| --- | --- |
| -120 | 24.1 |
| -60 | 2.9 |
| 0 | 18.2 |
| 60 | 0.3 |
| 120 | 13.2 |
| 180 | 6.2 |

CCN=C=S:

| C1-C2-N3-C4 angle (degrees) | torsional energy (kJ/mol) |
| --- | --- |
| -120 | 1.6 |
| -60 | 0.5 |
| 0 | 0.0 |
| 60 | 0.5 |
| 120 | 1.6 |
| 180 | 1.9 |

N#CC[C@@H]1CC[C@@H](Cl)C1=O:

| C2-C3-C4-C5 angle (degrees) | torsional energy (kJ/mol) |
| --- | --- |
| -120 | 19.9 |
| -60 | 3.7 |
| 0 | 16.2 |
| 60 | 0.9 |
| 120 | 28.3 |
| 180 | 15.6 |

Br[C@@H]1CC[C@@H](Oc2ccccc2)C1:

| C5-O6-C7-C8 angle (degrees) | torsional energy (kJ/mol) |
| --- | --- |
| -120 | 10.0 |
| -60 | 17.1 |
| 0 | 0.0 |
| 60 | 10.0 |
| 120 | 17.8 |
| 180 | 0.0 |

N#CC/C=C/N:

| C2-C3-C4-C5 angle (degrees) | torsional energy (kJ/mol) |
| --- | --- |
| -120 | 1.8 |
| -60 | 9.2 |
| 0 | 0.0 |
| 60 | 9.2 |
| 120 | 1.8 |
| 180 | 11.5 |